A relaxed molecule, calculated positions (Å). Atoms in the order of the SMILES, hydrogens last

18
C5H6F3NO3
C -2.358 -1.661 0.448
C -1.627 -0.651 -0.375
O -1.901 -0.295 -1.486
O -0.553 -0.163 0.314
C 0.152 0.857 -0.329
C 1.523 1.000 0.292
C 2.481 -0.085 -0.128
F 2.098 -1.296 0.282
F 2.606 -0.137 -1.460
F 3.696 0.144 0.379
N -0.523 2.202 -0.189
O -1.603 2.143 0.327
H -1.669 -2.432 0.782
H -3.158 -2.093 -0.142
H -2.765 -1.170 1.330
H 0.199 0.697 -1.407
H 1.954 1.950 -0.018
H 1.446 0.987 1.378

Bonds of each atom but hydrogen, with their lengths:
C1: C2 1.494, H13 1.087, H14 1.084, H15 1.088
C2: C1 1.494, O3 1.198, O4 1.366
O3: C2 1.198
O4: C2 1.366, C5 1.397
C5: O4 1.397, C6 1.512, N11 1.511, H16 1.091
C6: C5 1.512, C7 1.507, H17 1.088, H18 1.089
C7: C6 1.507, F8 1.335, F9 1.339, F10 1.336
F8: C7 1.335
F9: C7 1.339
F10: C7 1.336
N11: C5 1.511, O12 1.198
O12: N11 1.198

Double bonds: C2=O3, N11=O12

SMILES: CC(=O)O[C@H](CC(F)(F)F)N=O